Computed enthalpies of homolysis of Nc1c[nH]c2cc(CO)ccc12 (gas phase, 298.15 K, ±2 kJ/mol)

{"bond": "C-N", "radicals_formed": "[NH2] + OCc1ccc2[c]c[nH]c2c1", "enthalpy_of_homolysis_kj_per_mol": 445}
{"bond": "C-C", "radicals_formed": "Nc1c[nH]c2c[c]ccc12 + [CH2]O", "enthalpy_of_homolysis_kj_per_mol": 415}
{"bond": "C-O", "radicals_formed": "[CH2]c1ccc2c(N)c[nH]c2c1 + [OH]", "enthalpy_of_homolysis_kj_per_mol": 336}
{"bond": "N-H", "radicals_formed": "[NH]c1c[nH]c2cc(CO)ccc12 + [H]", "enthalpy_of_homolysis_kj_per_mol": 348}
{"bond": "C-H", "radicals_formed": "Nc1[c][nH]c2cc(CO)ccc12 + [H]", "enthalpy_of_homolysis_kj_per_mol": 461}
{"bond": "N-H", "radicals_formed": "NC1=C[N]c2cc(CO)ccc21 + [H]", "enthalpy_of_homolysis_kj_per_mol": 335}
{"bond": "C-H", "radicals_formed": "Nc1c[nH]c2[c]c(CO)ccc12 + [H]", "enthalpy_of_homolysis_kj_per_mol": 477}
{"bond": "C-H", "radicals_formed": "Nc1c[nH]c2cc([CH]O)ccc12 + [H]", "enthalpy_of_homolysis_kj_per_mol": 346}
{"bond": "O-H", "radicals_formed": "Nc1c[nH]c2cc(C[O])ccc12 + [H]", "enthalpy_of_homolysis_kj_per_mol": 437}
{"bond": "C-H", "radicals_formed": "Nc1c[nH]c2cc(CO)[c]cc12 + [H]", "enthalpy_of_homolysis_kj_per_mol": 473}
{"bond": "C-H", "radicals_formed": "Nc1c[nH]c2cc(CO)c[c]c12 + [H]", "enthalpy_of_homolysis_kj_per_mol": 472}